**Heats of reaction, computed (isolated molecules, 298.15 K, machine-learned potential, ±4 kJ/mol)**

| reaction | type | heat of reaction (kJ/mol) | Gibbs energy of reaction (kJ/mol) |
| --- | --- | --- | --- |
| FC(F)(F)c1cccc2ccc(S)cc12 + O[N+](=O)[O-] ⇌ O=[N+]([O-])c1c(S)ccc2cccc(C(F)(F)F)c12 + O | nitration of the aromatic ring with nitric acid | -66 | -56 |
| Fc1ccc2cccc(Cc3ccccc3)c2c1 + O[N+](=O)[O-] ⇌ O=[N+]([O-])c1cc(F)cc2c(Cc3ccccc3)cccc12 + O | nitration of the aromatic ring with nitric acid | -106 | -99 |
| Fc1ccc2cccc(F)c2c1 + ClCl ⇌ Fc1cc(Cl)c2cccc(F)c2c1 + Cl | chlorination of the aromatic ring | -118 | -116 |
| Fc1cccc2ccc(-c3ccccc3)cc12 + O[N+](=O)[O-] ⇌ O=[N+]([O-])c1ccccc1-c1ccc2cccc(F)c2c1 + O | nitration of the aromatic ring with nitric acid | -109 | -102 |
| Fc1cccc2ccc(S)cc12 + ClCl ⇌ Fc1c(Cl)ccc2ccc(S)cc12 + Cl | chlorination of the aromatic ring | -112 | -110 |
| N#Cc1ccc2cccc(-c3ccccc3)c2c1 + O[N+](=O)[O-] ⇌ N#Cc1ccc2ccc([N+](=O)[O-])c(-c3ccccc3)c2c1 + O | nitration of the aromatic ring with nitric acid | -107 | -101 |
| N#Cc1ccc2cccc(C(=O)O)c2c1 + O ⇌ NC(=O)c1ccc2cccc(C(=O)O)c2c1 | addition of water to the C≡N bond | -79 | -32 |
| N#Cc1ccc2cccc(C(F)(F)F)c2c1 + O[N+](=O)[O-] ⇌ N#Cc1ccc2ccc([N+](=O)[O-])c(C(F)(F)F)c2c1 + O | nitration of the aromatic ring with nitric acid | -77 | -71 |
| N#Cc1ccc2cccc(C(N)=O)c2c1 + O[N+](=O)[O-] ⇌ N#Cc1ccc2cc([N+](=O)[O-])cc(C(N)=O)c2c1 + O | nitration of the aromatic ring with nitric acid | -120 | -115 |
| N#Cc1ccc2cccc(C=O)c2c1 + O[N+](=O)[O-] ⇌ N#Cc1cc([N+](=O)[O-])c2cccc(C=O)c2c1 + O | nitration of the aromatic ring with nitric acid | -99 | -93 |
| N#Cc1ccc2cccc(CN)c2c1 + O[N+](=O)[O-] ⇌ N#Cc1cc2c(CN)cccc2cc1[N+](=O)[O-] + O | nitration of the aromatic ring with nitric acid | -102 | -95 |
| N#Cc1ccc2cccc(S)c2c1 + ClCl ⇌ N#Cc1cc2c(S)cccc2cc1Cl + Cl | chlorination of the aromatic ring | -114 | -113 |